Bond lengths and angles (calculated, gas phase, atoms numbered as in the SMILES, hydrogens last):

**COC(=S)Cc1ccc(F)cc1**

bond     length (Å)
C1-O2    1.430
O2-C3    1.329
C3=S4    1.630
C3-C5    1.507
C5-C6    1.511
C6:C7    1.394
C7:C8    1.389
C8:C9    1.383
C9-F10   1.343
C9:C11   1.382
C11:C12  1.391
C12:C6   1.392

angle       value (degrees)
C1-O2-C3    117.8
O2-C3-S4    125.7
O2-C3-C5    109.9
S4-C3-C5    124.4
C3-C5-C6    110.1
C5-C6-C7    120.0
C5-C6-C12   121.0
C7-C6-C12   119.0
C6-C7-C8    120.9
C7-C8-C9    118.4
C8-C9-F10   118.8
C8-C9-C11   122.3
F10-C9-C11  118.9
C9-C11-C12  118.4

**CC(=O)S[C@@H]1C[C@H]1S(=O)(=O)c1ccc(C(=O)O)cn1**

bond     length (Å)
C1-C2    1.505
C2=O3    1.205
C2-S4    1.781
S4-C5    1.769
C5-C6    1.499
C6-C7    1.502
C7-S8    1.752
S8=O9    1.436
S8=O10   1.428
S8-C11   1.782
C11:C12  1.386
C12:C13  1.387
C13:C14  1.390
C14-C15  1.484
C15=O16  1.204
C15-O17  1.347
C14:C18  1.395
C18:N19  1.331
C7-C5    1.503
N19:C11  1.329

angle      value (degrees)
C1-C2-O3   124.0
C1-C2-S4   113.2
O3-C2-S4   122.7
C2-S4-C5   99.5
S4-C5-C6   118.0
S4-C5-C7   118.7
C6-C5-C7   60.0
C5-C6-C7   60.1
C6-C7-S8   116.8
C6-C7-C5   59.9
S8-C7-C5   117.3
C7-S8-O9   108.0
C7-S8-O10  108.8
C7-S8-C11  101.6

**C=CC(=O)C(=O)C(=O)O**

bond   length (Å)
C1=C2  1.336
C2-C3  1.466
C3=O4  1.212
C3-C5  1.525
C5=O6  1.209
C5-C7  1.533
C7=O8  1.196
C7-O9  1.331

angle     value (degrees)
C1-C2-C3  122.6
C2-C3-O4  124.3
C2-C3-C5  120.2
O4-C3-C5  115.4
C3-C5-O6  123.4
C3-C5-C7  116.4
O6-C5-C7  120.0
C5-C7-O8  122.1
C5-C7-O9  113.1
O8-C7-O9  124.7